# Bond dissociation enthalpies, calculated (isolated molecules, 298.15 K, some bonds left out, ±0.5 kcal/mol)

## CSc1cc(NC(=O)C2CC(Cl)SCC2CO)ccc1C#N

{"bond": "C-S", "radicals_formed": "methyl radical, [CH3] + N#Cc1ccc(NC(=O)C2CC(Cl)SCC2CO)cc1[S]", "bond_dissociation_enthalpy_kcal_per_mol": 69.6}
{"bond": "C-Cl", "radicals_formed": "CSc1cc(NC(=O)C2C[CH]SCC2CO)ccc1C#N + chlorine atom, [Cl]", "bond_dissociation_enthalpy_kcal_per_mol": 77.4}
{"bond": "C-N", "radicals_formed": "CSc1cc([NH])ccc1C#N + O=[C]C1CC(Cl)SCC1CO", "bond_dissociation_enthalpy_kcal_per_mol": 85.1}
{"bond": "C-C", "radicals_formed": "CSc1cc(NC(=O)C2[CH]CSC(Cl)C2)ccc1C#N + [CH2]O", "bond_dissociation_enthalpy_kcal_per_mol": 85.8}
{"bond": "C-C", "radicals_formed": "CSc1cc(N[C]=O)ccc1C#N + OCC1[CH]CC(Cl)SC1", "bond_dissociation_enthalpy_kcal_per_mol": 86.9}
{"bond": "C-S", "radicals_formed": "C[S] + N#Cc1[c]cc(NC(=O)C2CC(Cl)SCC2CO)cc1", "bond_dissociation_enthalpy_kcal_per_mol": 87.7}
{"bond": "C-H", "radicals_formed": "CSc1cc(NC(=O)C2C[C](Cl)SCC2CO)ccc1C#N + hydrogen atom, [H]", "bond_dissociation_enthalpy_kcal_per_mol": 92.8}
{"bond": "C-H", "radicals_formed": "CSc1cc(NC(=O)[C]2CC(Cl)SCC2CO)ccc1C#N + hydrogen atom, [H]", "bond_dissociation_enthalpy_kcal_per_mol": 93.2}
{"bond": "C-H", "radicals_formed": "CSc1cc(NC(=O)C2CC(Cl)S[CH]C2CO)ccc1C#N + hydrogen atom, [H]", "bond_dissociation_enthalpy_kcal_per_mol": 93.4}
{"bond": "C-H", "radicals_formed": "[CH2]Sc1cc(NC(=O)C2CC(Cl)SCC2CO)ccc1C#N + hydrogen atom, [H]", "bond_dissociation_enthalpy_kcal_per_mol": 94.6}
{"bond": "C-O", "radicals_formed": "[CH2]C1CSC(Cl)CC1C(=O)Nc1ccc(C#N)c(SC)c1 + hydroxyl radical, [OH]", "bond_dissociation_enthalpy_kcal_per_mol": 95.4}
{"bond": "N-H", "radicals_formed": "CSc1cc([N]C(=O)C2CC(Cl)SCC2CO)ccc1C#N + hydrogen atom, [H]", "bond_dissociation_enthalpy_kcal_per_mol": 97.5}
{"bond": "C-H", "radicals_formed": "CSc1cc(NC(=O)C2[CH]C(Cl)SCC2CO)ccc1C#N + hydrogen atom, [H]", "bond_dissociation_enthalpy_kcal_per_mol": 98.3}
{"bond": "O-H", "radicals_formed": "CSc1cc(NC(=O)C2CC(Cl)SCC2C[O])ccc1C#N + hydrogen atom, [H]", "bond_dissociation_enthalpy_kcal_per_mol": 106.5}
{"bond": "C-N", "radicals_formed": "CSc1c[c]ccc1C#N + [NH]C(=O)C1CC(Cl)SCC1CO", "bond_dissociation_enthalpy_kcal_per_mol": 112.6}
{"bond": "C-H", "radicals_formed": "CSc1[c]c(NC(=O)C2CC(Cl)SCC2CO)ccc1C#N + hydrogen atom, [H]", "bond_dissociation_enthalpy_kcal_per_mol": 112.6}
{"bond": "C-H", "radicals_formed": "CSc1cc(NC(=O)C2CC(Cl)SCC2CO)c[c]c1C#N + hydrogen atom, [H]", "bond_dissociation_enthalpy_kcal_per_mol": 114.2}
{"bond": "C-H", "radicals_formed": "CSc1cc(NC(=O)C2CC(Cl)SCC2CO)[c]cc1C#N + hydrogen atom, [H]", "bond_dissociation_enthalpy_kcal_per_mol": 114.4}
{"bond": "C-C", "radicals_formed": "CSc1[c]ccc(NC(=O)C2CC(Cl)SCC2CO)c1 + [C]#N", "bond_dissociation_enthalpy_kcal_per_mol": 135.0}

## CC(=O)C(O)C(O)C=O

{"bond": "C-C", "radicals_formed": "CC(=O)[CH]O + O=C[CH]O", "bond_dissociation_enthalpy_kcal_per_mol": 53.1}
{"bond": "C-C", "radicals_formed": "CC(=O)C(O)[CH]O + formyl radical, [CH]=O", "bond_dissociation_enthalpy_kcal_per_mol": 79.4}
{"bond": "C-H", "radicals_formed": "CC(=O)C(O)[C](O)C=O + hydrogen atom, [H]", "bond_dissociation_enthalpy_kcal_per_mol": 80.2}
{"bond": "C-C", "radicals_formed": "acetyl radical, C[C]=O + O=CC(O)[CH]O", "bond_dissociation_enthalpy_kcal_per_mol": 80.2}
{"bond": "C-H", "radicals_formed": "CC(=O)[C](O)C(O)C=O + hydrogen atom, [H]", "bond_dissociation_enthalpy_kcal_per_mol": 82.5}
{"bond": "C-C", "radicals_formed": "methyl radical, [CH3] + O=[C]C(O)C(O)C=O", "bond_dissociation_enthalpy_kcal_per_mol": 88.2}
{"bond": "C-O", "radicals_formed": "CC(=O)C(O)[CH]C=O + hydroxyl radical, [OH]", "bond_dissociation_enthalpy_kcal_per_mol": 88.3}
{"bond": "C-O", "radicals_formed": "CC(=O)[CH]C(O)C=O + hydroxyl radical, [OH]", "bond_dissociation_enthalpy_kcal_per_mol": 89.8}
{"bond": "C-H", "radicals_formed": "CC(=O)C(O)C(O)[C]=O + hydrogen atom, [H]", "bond_dissociation_enthalpy_kcal_per_mol": 91.5}
{"bond": "C-H", "radicals_formed": "[CH2]C(=O)C(O)C(O)C=O + hydrogen atom, [H]", "bond_dissociation_enthalpy_kcal_per_mol": 95.8}
{"bond": "O-H", "radicals_formed": "CC(=O)C([O])C(O)C=O + hydrogen atom, [H]", "bond_dissociation_enthalpy_kcal_per_mol": 109.4}
{"bond": "O-H", "radicals_formed": "CC(=O)C(O)C([O])C=O + hydrogen atom, [H]", "bond_dissociation_enthalpy_kcal_per_mol": 110.6}

## COc1ncc(C(=O)O)cn1

{"bond": "C-O", "radicals_formed": "methyl radical, [CH3] + [O]c1ncc(C(=O)O)cn1", "bond_dissociation_enthalpy_kcal_per_mol": 82.7}
{"bond": "C-H", "radicals_formed": "[CH2]Oc1ncc(C(=O)O)cn1 + hydrogen atom, [H]", "bond_dissociation_enthalpy_kcal_per_mol": 99.2}
{"bond": "C-H", "radicals_formed": "COc1n[c]c(C(=O)O)cn1 + hydrogen atom, [H]", "bond_dissociation_enthalpy_kcal_per_mol": 107.6}
{"bond": "C-O", "radicals_formed": "methoxy radical, C[O] + O=C(O)c1cn[c]nc1", "bond_dissociation_enthalpy_kcal_per_mol": 109.2}
{"bond": "C-C", "radicals_formed": "COc1nc[c]cn1 + O=[C]O", "bond_dissociation_enthalpy_kcal_per_mol": 109.5}
{"bond": "C-O", "radicals_formed": "COc1ncc([C]=O)cn1 + hydroxyl radical, [OH]", "bond_dissociation_enthalpy_kcal_per_mol": 109.8}
{"bond": "O-H", "radicals_formed": "COc1ncc(C([O])=O)cn1 + hydrogen atom, [H]", "bond_dissociation_enthalpy_kcal_per_mol": 110.9}

## COCc1cccc(C=CNC(C)=O)c1

{"bond": "C-O", "radicals_formed": "methoxy radical, C[O] + [CH2]c1cccc(C=CNC(C)=O)c1", "bond_dissociation_enthalpy_kcal_per_mol": 73.6}
{"bond": "C-N", "radicals_formed": "COCc1cccc(C=C[NH])c1 + acetyl radical, C[C]=O", "bond_dissociation_enthalpy_kcal_per_mol": 78.2}
{"bond": "C-H", "radicals_formed": "CO[CH]c1cccc(C=CNC(C)=O)c1 + hydrogen atom, [H]", "bond_dissociation_enthalpy_kcal_per_mol": 83.4}
{"bond": "C-O", "radicals_formed": "methyl radical, [CH3] + CC(=O)NC=Cc1cccc(C[O])c1", "bond_dissociation_enthalpy_kcal_per_mol": 83.8}
{"bond": "N-H", "radicals_formed": "COCc1cccc(C=C[N]C(C)=O)c1 + hydrogen atom, [H]", "bond_dissociation_enthalpy_kcal_per_mol": 89.2}
{"bond": "C-C", "radicals_formed": "COCc1cccc(C=CN[C]=O)c1 + methyl radical, [CH3]", "bond_dissociation_enthalpy_kcal_per_mol": 89.7}
{"bond": "C-H", "radicals_formed": "[CH2]OCc1cccc(C=CNC(C)=O)c1 + hydrogen atom, [H]", "bond_dissociation_enthalpy_kcal_per_mol": 96.6}
{"bond": "C-H", "radicals_formed": "[CH2]C(=O)NC=Cc1cccc(COC)c1 + hydrogen atom, [H]", "bond_dissociation_enthalpy_kcal_per_mol": 97.8}
{"bond": "C-C", "radicals_formed": "[CH2]OC + CC(=O)NC=Cc1c[c]ccc1", "bond_dissociation_enthalpy_kcal_per_mol": 99.6}
{"bond": "C-H", "radicals_formed": "COCc1cccc([C]=CNC(C)=O)c1 + hydrogen atom, [H]", "bond_dissociation_enthalpy_kcal_per_mol": 106.1}
{"bond": "C-H", "radicals_formed": "COCc1[c]c(C=CNC(C)=O)ccc1 + hydrogen atom, [H]", "bond_dissociation_enthalpy_kcal_per_mol": 109.1}
{"bond": "C-N", "radicals_formed": "[CH]=Cc1cccc(COC)c1 + CC([NH])=O", "bond_dissociation_enthalpy_kcal_per_mol": 110.7}
{"bond": "C-H", "radicals_formed": "COCc1cccc(C=[C]NC(C)=O)c1 + hydrogen atom, [H]", "bond_dissociation_enthalpy_kcal_per_mol": 111.2}
{"bond": "C-H", "radicals_formed": "COCc1c[c]cc(C=CNC(C)=O)c1 + hydrogen atom, [H]", "bond_dissociation_enthalpy_kcal_per_mol": 112.6}
{"bond": "C-H", "radicals_formed": "COCc1cc[c]c(C=CNC(C)=O)c1 + hydrogen atom, [H]", "bond_dissociation_enthalpy_kcal_per_mol": 112.8}
{"bond": "C-H", "radicals_formed": "COCc1[c]ccc(C=CNC(C)=O)c1 + hydrogen atom, [H]", "bond_dissociation_enthalpy_kcal_per_mol": 113.1}
{"bond": "C-C", "radicals_formed": "COCc1c[c]ccc1 + [CH]=CNC(C)=O", "bond_dissociation_enthalpy_kcal_per_mol": 118.2}

## COCCC(=O)C(O)c1ccco1

{"bond": "C-C", "radicals_formed": "COCC[C]=O + O[CH]c1ccco1", "bond_dissociation_enthalpy_kcal_per_mol": 67.4}
{"bond": "C-H", "radicals_formed": "COCCC(=O)[C](O)c1ccco1 + hydrogen atom, [H]", "bond_dissociation_enthalpy_kcal_per_mol": 71.8}
{"bond": "C-O", "radicals_formed": "COCCC(=O)[CH]c1ccco1 + hydroxyl radical, [OH]", "bond_dissociation_enthalpy_kcal_per_mol": 74.5}
{"bond": "C-C", "radicals_formed": "[CH2]OC + [CH2]C(=O)C(O)c1ccco1", "bond_dissociation_enthalpy_kcal_per_mol": 80.7}
{"bond": "C-O", "radicals_formed": "methyl radical, [CH3] + [O]CCC(=O)C(O)c1ccco1", "bond_dissociation_enthalpy_kcal_per_mol": 84.3}
{"bond": "C-O", "radicals_formed": "methoxy radical, C[O] + [CH2]CC(=O)C(O)c1ccco1", "bond_dissociation_enthalpy_kcal_per_mol": 85.5}
{"bond": "C-C", "radicals_formed": "[CH2]COC + O=[C]C(O)c1ccco1", "bond_dissociation_enthalpy_kcal_per_mol": 88.4}
{"bond": "C-C", "radicals_formed": "COCCC(=O)[CH]O + [c]1ccco1", "bond_dissociation_enthalpy_kcal_per_mol": 91.6}
{"bond": "C-H", "radicals_formed": "COC[CH]C(=O)C(O)c1ccco1 + hydrogen atom, [H]", "bond_dissociation_enthalpy_kcal_per_mol": 92.4}
{"bond": "C-H", "radicals_formed": "CO[CH]CC(=O)C(O)c1ccco1 + hydrogen atom, [H]", "bond_dissociation_enthalpy_kcal_per_mol": 94.9}
{"bond": "C-H", "radicals_formed": "[CH2]OCCC(=O)C(O)c1ccco1 + hydrogen atom, [H]", "bond_dissociation_enthalpy_kcal_per_mol": 96.5}
{"bond": "O-H", "radicals_formed": "COCCC(=O)C([O])c1ccco1 + hydrogen atom, [H]", "bond_dissociation_enthalpy_kcal_per_mol": 108.3}
{"bond": "C-H", "radicals_formed": "COCCC(=O)C(O)c1cc[c]o1 + hydrogen atom, [H]", "bond_dissociation_enthalpy_kcal_per_mol": 119.6}
{"bond": "C-H", "radicals_formed": "COCCC(=O)C(O)c1c[c]co1 + hydrogen atom, [H]", "bond_dissociation_enthalpy_kcal_per_mol": 119.7}
{"bond": "C-H", "radicals_formed": "COCCC(=O)C(O)c1[c]cco1 + hydrogen atom, [H]", "bond_dissociation_enthalpy_kcal_per_mol": 120.9}

## CCSCC(C)=O

{"bond": "C-S", "radicals_formed": "CC[S] + [CH2]C(C)=O", "bond_dissociation_enthalpy_kcal_per_mol": 68.5}
{"bond": "C-S", "radicals_formed": "ethyl radical, [CH2]C + CC(=O)C[S]", "bond_dissociation_enthalpy_kcal_per_mol": 75.1}
{"bond": "C-C", "radicals_formed": "[CH2]SCC + acetyl radical, C[C]=O", "bond_dissociation_enthalpy_kcal_per_mol": 76.4}
{"bond": "C-C", "radicals_formed": "methyl radical, [CH3] + [CH2]SCC(C)=O", "bond_dissociation_enthalpy_kcal_per_mol": 83.3}
{"bond": "C-H", "radicals_formed": "CCS[CH]C(C)=O + hydrogen atom, [H]", "bond_dissociation_enthalpy_kcal_per_mol": 84.8}
{"bond": "C-C", "radicals_formed": "CCSC[C]=O + methyl radical, [CH3]", "bond_dissociation_enthalpy_kcal_per_mol": 85.7}
{"bond": "C-H", "radicals_formed": "C[CH]SCC(C)=O + hydrogen atom, [H]", "bond_dissociation_enthalpy_kcal_per_mol": 93.8}
{"bond": "C-H", "radicals_formed": "[CH2]C(=O)CSCC + hydrogen atom, [H]", "bond_dissociation_enthalpy_kcal_per_mol": 96.0}
{"bond": "C-H", "radicals_formed": "[CH2]CSCC(C)=O + hydrogen atom, [H]", "bond_dissociation_enthalpy_kcal_per_mol": 100.4}

## COCCN=CC(F)(F)F

{"bond": "C-C", "radicals_formed": "[CH2]OC + [CH2]N=CC(F)(F)F", "bond_dissociation_enthalpy_kcal_per_mol": 75.5}
{"bond": "C-N", "radicals_formed": "[CH2]COC + [N]=CC(F)(F)F", "bond_dissociation_enthalpy_kcal_per_mol": 79.6}
{"bond": "C-O", "radicals_formed": "methyl radical, [CH3] + [O]CCN=CC(F)(F)F", "bond_dissociation_enthalpy_kcal_per_mol": 84.5}
{"bond": "C-O", "radicals_formed": "methoxy radical, C[O] + [CH2]CN=CC(F)(F)F", "bond_dissociation_enthalpy_kcal_per_mol": 86.9}
{"bond": "C-H", "radicals_formed": "COC[CH]N=CC(F)(F)F + hydrogen atom, [H]", "bond_dissociation_enthalpy_kcal_per_mol": 87.2}
{"bond": "C-C", "radicals_formed": "[CH]=NCCOC + F[C](F)F", "bond_dissociation_enthalpy_kcal_per_mol": 94.8}
{"bond": "C-H", "radicals_formed": "CO[CH]CN=CC(F)(F)F + hydrogen atom, [H]", "bond_dissociation_enthalpy_kcal_per_mol": 95.3}
{"bond": "C-H", "radicals_formed": "[CH2]OCCN=CC(F)(F)F + hydrogen atom, [H]", "bond_dissociation_enthalpy_kcal_per_mol": 96.7}
{"bond": "C-H", "radicals_formed": "COCCN=[C]C(F)(F)F + hydrogen atom, [H]", "bond_dissociation_enthalpy_kcal_per_mol": 100.2}
{"bond": "C-F", "radicals_formed": "COCCN=C[C](F)F + fluorine atom, [F]", "bond_dissociation_enthalpy_kcal_per_mol": 116.5}

## CC1CCCC1C=O

{"bond": "C-C", "radicals_formed": "CC1[CH]CCC1 + formyl radical, [CH]=O", "bond_dissociation_enthalpy_kcal_per_mol": 80.7}
{"bond": "C-H", "radicals_formed": "CC1CCC[C]1C=O + hydrogen atom, [H]", "bond_dissociation_enthalpy_kcal_per_mol": 86.0}
{"bond": "C-C", "radicals_formed": "methyl radical, [CH3] + O=CC1[CH]CCC1", "bond_dissociation_enthalpy_kcal_per_mol": 86.5}
{"bond": "C-H", "radicals_formed": "CC1CCCC1[C]=O + hydrogen atom, [H]", "bond_dissociation_enthalpy_kcal_per_mol": 88.8}
{"bond": "C-H", "radicals_formed": "C[C]1CCCC1C=O + hydrogen atom, [H]", "bond_dissociation_enthalpy_kcal_per_mol": 94.2}
{"bond": "C-H", "radicals_formed": "CC1C[CH]CC1C=O + hydrogen atom, [H]", "bond_dissociation_enthalpy_kcal_per_mol": 96.3}
{"bond": "C-H", "radicals_formed": "CC1CC[CH]C1C=O + hydrogen atom, [H]", "bond_dissociation_enthalpy_kcal_per_mol": 96.7}
{"bond": "C-H", "radicals_formed": "CC1[CH]CCC1C=O + hydrogen atom, [H]", "bond_dissociation_enthalpy_kcal_per_mol": 96.7}
{"bond": "C-H", "radicals_formed": "[CH2]C1CCCC1C=O + hydrogen atom, [H]", "bond_dissociation_enthalpy_kcal_per_mol": 101.7}